# Computed conformers (gas phase, atoms numbered as in the SMILES, hydrogens last, from a machine-learned potential, ±0.004 eV)

## N[C@@H](S)c1ccccc1

conformer,shape,energy above the lowest (eV)
1,H10-N1-C2-S3 54°; N1-C2-S3-H13 65°; N1-C2-C4-C5 147°,0.000
2,H10-N1-C2-S3 -177°; N1-C2-S3-H13 -51°; N1-C2-C4-C5 119°,0.027
3,H10-N1-C2-S3 67°; N1-C2-S3-H13 -170°; N1-C2-C4-C5 135°,0.051
4,H10-N1-C2-S3 59°; N1-C2-S3-H13 -71°; N1-C2-C4-C5 139°,0.063
5,H10-N1-C2-S3 174°; N1-C2-S3-H13 160°; N1-C2-C4-C5 122°,0.065

## COC(=O)c1ccc(OP(=O)(OC)OC)o1

conformer,shape,energy above the lowest (eV)
1,C1-O2-C3-O4 0°; O2-C3-C5-C6 -1°; C7-C8-O9-P10 -28°; C8-O9-P10-O11 46°; O9-P10-O12-C13 -75°,0.000
2,C1-O2-C3-O4 0°; O2-C3-C5-C6 -180°; C7-C8-O9-P10 -24°; C8-O9-P10-O11 46°; O9-P10-O12-C13 -75°,0.006
3,C1-O2-C3-O4 0°; O2-C3-C5-C6 1°; C7-C8-O9-P10 -23°; C8-O9-P10-O11 47°; O9-P10-O12-C13 165°,0.012
4,C1-O2-C3-O4 0°; O2-C3-C5-C6 -180°; C7-C8-O9-P10 0°; C8-O9-P10-O11 -180°; O9-P10-O12-C13 76°,0.047
5,C1-O2-C3-O4 0°; O2-C3-C5-C6 180°; C7-C8-O9-P10 11°; C8-O9-P10-O11 175°; O9-P10-O12-C13 82°,0.062

## CC(=O)Nc1ccc(C)cn1

conformer,shape,energy above the lowest (eV)
1,C1-C2-N4-C5 -178°; C2-N4-C5-C6 -1°,0.000
2,C1-C2-N4-C5 0°; C2-N4-C5-C6 -176°,0.160
3,C1-C2-N4-C5 0°; C2-N4-C5-C6 -2°,0.210

## CS(=O)(=O)[C@@H]1CCC=C[C@H]1c1ccc(N)cc1

conformer,shape,energy above the lowest (eV)
1,C1-S2-C5-C6 -155°; C9-C10-C11-C12 55°; C13-C14-N15-H31 -27°,0.000
2,C1-S2-C5-C6 82°; C9-C10-C11-C12 31°; C13-C14-N15-H31 157°,0.091

## CN(C)[C@H]1CC[C@@H](C=O)CC1

conformer,shape,energy above the lowest (eV)
1,C1-N2-C4-C5 179°; C6-C7-C8-O9 -2°; N2 on C4 axial; C8 on C7 equatorial,0.000
2,C1-N2-C4-C5 -179°; C6-C7-C8-O9 -119°; N2 on C4 axial; C8 on C7 equatorial,0.002
3,C1-N2-C4-C5 -73°; C6-C7-C8-O9 133°; N2 on C4 equatorial; C8 on C7 axial,0.011
4,C1-N2-C4-C5 175°; C6-C7-C8-O9 -13°; N2 on C4 equatorial; C8 on C7 axial,0.026
5,C1-N2-C4-C5 58°; C6-C7-C8-O9 -118°; N2 on C4 equatorial; C8 on C7 axial,0.119

## CN(C)[C@H]1CC[C@H](C=O)CC1

conformer,shape,energy above the lowest (eV)
1,C1-N2-C4-C5 -177°; C6-C7-C8-O9 -130°; N2 on C4 axial; C8 on C7 axial,0.000
2,C1-N2-C4-C5 -179°; C6-C7-C8-O9 -123°; N2 on C4 equatorial; C8 on C7 equatorial,0.008
3,C1-N2-C4-C5 72°; C6-C7-C8-O9 118°; N2 on C4 equatorial; C8 on C7 equatorial,0.022
4,C1-N2-C4-C5 58°; C6-C7-C8-O9 120°; N2 on C4 equatorial; C8 on C7 equatorial,0.024
5,C1-N2-C4-C5 -82°; C6-C7-C8-O9 -135°; N2 on C4 axial; C8 on C7 axial,0.224